**Calculated bond dissociation enthalpies of COC(C)=NC[N+](=O)[O-] (gas phase, 298.15 K, some bonds left out, ±0.5 kcal/mol)**

| bond | radicals formed | bond dissociation enthalpy (kcal/mol) |
| --- | --- | --- |
| C-O | methoxy radical, C[O] + C[C]=NC[N+](=O)[O-] | 99.6 |
| C-C | CO[C]=NC[N+](=O)[O-] + methyl radical, [CH3] | 97.2 |
| C-N | COC(C)=[N] + [CH2][N+](=O)[O-] | 81.1 |
| C-H | [CH2]OC(C)=NC[N+](=O)[O-] + hydrogen atom, [H] | 100.1 |
| C-H | [CH2]C(=NC[N+](=O)[O-])OC + hydrogen atom, [H] | 97.2 |
| C-H | COC(C)=N[CH][N+](=O)[O-] + hydrogen atom, [H] | 85.8 |
| C-N | [CH2]N=C(C)OC + O=[N+][O-] | 51.0 |